Reaction energies (computed, gas phase, 298.15 K, from a machine-learned potential, ±0.8 kcal/mol):

| reaction | type | ΔH (kcal/mol) |
| --- | --- | --- |
| CC(=O)COc1cccc(-c2ccccc2)c1 + methylamine (CN) -> CN=C(C)COc1cccc(-c2ccccc2)c1 + water (O) | imine formation with methylamine | -1.3 |
| CC(=O)COc1cccc(-c2ccccc2)c1 + hydrogen cyanide (C#N) -> CC(O)(C#N)COc1cccc(-c2ccccc2)c1 | addition of hydrogen cyanide to the carbonyl group | -12.0 |
| CC(=O)COc1cccc(-c2ccccc2)c1 + chlorine (ClCl) -> CC(=O)COc1ccc(Cl)c(-c2ccccc2)c1 + hydrogen chloride (Cl) | chlorination of the aromatic ring | -27.0 |
| CC(=O)COc1cccc(-c2ccccc2)c1 + methanol (CO) -> COC(C)(O)COc1cccc(-c2ccccc2)c1 | addition of methanol to the carbonyl group | -9.7 |
| CC(=O)COc1cccc(-c2ccccc2)c1 + water (O) -> CC(O)(O)COc1cccc(-c2ccccc2)c1 | hydration of the carbonyl group | -6.4 |
| CC(=O)COc1cccc(-c2ccccc2)c1 + hydroxylamine (NO) -> CC(COc1cccc(-c2ccccc2)c1)=NO + water (O) | oxime formation | -10.7 |
| CC(=O)COc1cccc(-c2ccccc2)c1 + hydrogen ([H][H]) -> CC(O)COc1cccc(-c2ccccc2)c1 | hydrogenation of the C=O bond | -16.6 |
| CC(=O)COc1cccc(-c2ccccc2)c1 + chlorine (ClCl) -> O=C(CCl)COc1cccc(-c2ccccc2)c1 + hydrogen chloride (Cl) | chlorination of a saturated carbon | -23.7 |
| CC(=O)COc1cccc(Br)c1 + chlorine (ClCl) -> CC(=O)C(Cl)Oc1cccc(Br)c1 + hydrogen chloride (Cl) | chlorination of a saturated carbon | -29.3 |
| CC(=O)COc1cccc(Br)c1 + chlorine (ClCl) -> CC(=O)COc1ccc(Cl)c(Br)c1 + hydrogen chloride (Cl) | chlorination of the aromatic ring | -26.6 |
| CC(=O)COc1cccc(Br)c1 + nitric acid (O[N+](=O)[O-]) -> CC(=O)COc1cc(Br)cc([N+](=O)[O-])c1 + water (O) | nitration of the aromatic ring with nitric acid | -28.2 |
| CC(=O)COc1cccc(Br)c1 + chlorine (ClCl) -> O=C(CCl)COc1cccc(Br)c1 + hydrogen chloride (Cl) | chlorination of a saturated carbon | -23.8 |
| CC(=O)COc1cccc(Br)c1 + methanol (CO) -> COC(C)(O)COc1cccc(Br)c1 | addition of methanol to the carbonyl group | -10.0 |
| CC(=O)COc1cccc(Br)c1 + chlorine (ClCl) -> CC(=O)COc1cc(Cl)cc(Br)c1 + hydrogen chloride (Cl) | chlorination of the aromatic ring | -28.4 |
| CC(=O)COc1cccc(Br)c1 + water (O) -> CC(O)(O)COc1cccc(Br)c1 | hydration of the carbonyl group | -7.0 |
| CC(=O)COc1cccc(Br)c1 + hydroxylamine (NO) -> CC(COc1cccc(Br)c1)=NO + water (O) | oxime formation | -11.7 |
| CC(=O)COc1cccc(C#N)c1 + hydroxylamine (NO) -> CC(COc1cccc(C#N)c1)=NO + water (O) | oxime formation | -12.2 |
| CC(=O)COc1cccc(C#N)c1 + methylamine (CN) -> CN=C(C)COc1cccc(C#N)c1 + water (O) | imine formation with methylamine | -2.3 |
| CC(=O)COc1cccc(C#N)c1 + methanol (CO) -> COC(C)(O)COc1cccc(C#N)c1 | addition of methanol to the carbonyl group | -10.4 |
| CC(=O)COc1cccc(C#N)c1 + nitric acid (O[N+](=O)[O-]) -> CC(=O)COc1cccc(C#N)c1[N+](=O)[O-] + water (O) | nitration of the aromatic ring with nitric acid | -19.8 |
| CC(=O)COc1cccc(C#N)c1 + water (O) -> CC(O)(O)COc1cccc(C#N)c1 | hydration of the carbonyl group | -7.3 |
| CC(=O)COc1cccc(C#N)c1 + nitric acid (O[N+](=O)[O-]) -> CC(=O)COc1ccc([N+](=O)[O-])c(C#N)c1 + water (O) | nitration of the aromatic ring with nitric acid | -23.5 |
| CC(=O)COc1cccc(C#N)c1 + hydrogen ([H][H]) -> CC(O)COc1cccc(C#N)c1 | hydrogenation of the C=O bond | -17.5 |
| CC(=O)COc1cccc(C#N)c1 + water (O) -> CC(=O)COc1cccc(C(N)=O)c1 | addition of water to the C≡N bond | -18.2 |